**Geometry, computed (gas phase, Å, at the energy minimum)**

24
C10H13N
H -0.887 0.484 3.641
C -2.145 0.207 1.397
H 0.473 1.299 2.849
H -0.704 1.720 -0.750
H -3.484 0.877 -0.145
H -3.683 -0.803 0.315
H 3.125 -1.252 -3.046
H 1.162 -1.617 1.158
C 0.891 0.792 -1.831
C -2.939 -0.022 0.149
H 0.821 1.480 -2.664
N 2.754 -0.326 -2.913
H 0.510 -0.438 3.080
C -0.148 0.401 2.847
C 1.851 -0.219 -1.852
C 0.100 0.065 0.347
C 0.031 0.926 -0.749
H -2.308 -0.322 -0.684
H 2.678 -1.868 -0.753
C -0.809 0.217 1.510
C 1.078 -0.932 0.324
H 2.417 0.057 -3.780
H -2.720 0.353 2.305
C 1.935 -1.081 -0.756

Structure: C/C=C(/C)c1ccc(N)cc1

24
C10H11NO2
H 0.575 1.976 0.377
C 0.485 1.237 -0.406
C 0.724 0.623 -2.698
C -1.324 0.279 3.516
H -0.070 -1.994 2.786
C 0.035 -1.016 -1.110
H -2.412 0.347 3.576
H -1.027 -0.677 3.938
H -0.692 -2.550 1.243
H 0.303 -1.406 -3.216
C 0.347 -0.680 -2.419
O 1.004 0.108 -4.926
H -0.924 1.070 4.150
O 1.386 2.145 -4.295
H 1.011 -2.148 1.402
H -1.079 1.443 1.683
C -0.871 0.466 2.104
H -0.261 -2.031 -0.890
C 0.080 -0.065 -0.083
C 0.007 -1.857 1.712
N 1.063 0.986 -4.076
H 1.119 2.590 -1.963
C -0.282 -0.438 1.305
C 0.802 1.591 -1.708

Structure: C/C=C(\C)c1ccc([N+](=O)[O-])cc1